A relaxed molecule, calculated positions (Å). Atoms in the order of the SMILES, hydrogens last

## O=P(O)(O)O[C@@H]1CCC[C@H](c2ccccc2)C1

atom x y z
O1 3.120 2.615 1.307
P2 2.683 3.092 0.000
O3 3.727 2.848 -1.167
O4 2.385 4.638 -0.082
O5 1.373 2.482 -0.596
C6 1.263 1.036 -0.676
C7 1.132 0.641 -2.130
C8 0.918 -0.867 -2.242
C9 -0.294 -1.311 -1.431
C10 -0.158 -0.900 0.038
C11 -1.333 -1.350 0.868
C12 -1.156 -2.237 1.929
C13 -2.236 -2.661 2.698
C14 -3.515 -2.201 2.413
C15 -3.707 -1.316 1.357
C16 -2.625 -0.895 0.593
C17 0.065 0.612 0.148
H18 4.624 2.815 -0.823
H19 2.231 4.999 0.795
H20 2.168 0.592 -0.249
H21 2.021 0.958 -2.675
H22 0.277 1.173 -2.554
H23 1.808 -1.387 -1.877
H24 0.798 -1.147 -3.289
H25 -1.196 -0.855 -1.847
H26 -0.425 -2.392 -1.495
H27 0.733 -1.397 0.439
H28 -0.161 -2.596 2.157
H29 -2.076 -3.349 3.515
H30 -4.357 -2.529 3.006
H31 -4.699 -0.953 1.128
H32 -2.790 -0.205 -0.224
H33 -0.814 1.146 -0.222
H34 0.216 0.901 1.188